Conformers (computed, isolated molecules, atoms numbered as in the SMILES, hydrogens last, from a machine-learned potential, ±0.004 eV)

**O=[N+]([O-])OCF**

conformer: shape | relative energy (eV)
1: O1-N2-O4-C5 6°; N2-O4-C5-F6 79° | 0.000
2: O1-N2-O4-C5 -180°; N2-O4-C5-F6 179° | 0.178

**COc1cccc(C#C[C@@H]2CCN[C@H](N)[C@@H]2C(C)=O)c1**

1: C1-O2-C3-C4 179°; N13-C14-N15-H34 59°; C14-C16-C17-C18 133°; C9 on C10 equatorial; N15 on C14 equatorial; C17 on C16 axial | 0.000
2: C1-O2-C3-C4 1°; N13-C14-N15-H34 58°; C14-C16-C17-C18 135°; C9 on C10 equatorial; N15 on C14 equatorial; C17 on C16 axial | 0.016
3: C1-O2-C3-C4 1°; N13-C14-N15-H34 59°; C14-C16-C17-C18 134°; C9 on C10 equatorial; N15 on C14 equatorial; C17 on C16 axial | 0.019
4: C1-O2-C3-C4 -180°; N13-C14-N15-H34 167°; C14-C16-C17-C18 119°; C9 on C10 equatorial; N15 on C14 equatorial; C17 on C16 axial; hydrogen bond N13-H···O19 2.29 Å | 0.041
5: C1-O2-C3-C4 0°; N13-C14-N15-H34 167°; C14-C16-C17-C18 120°; C9 on C10 equatorial; N15 on C14 equatorial; C17 on C16 axial; hydrogen bond N13-H···O19 2.28 Å | 0.065